**Tautomeric equilibria, calculated (isolated molecules, 298.15 K, machine-learned potential, ±1.7 kJ/mol)**

tautomer A	tautomer B	ΔH (A to B) (kJ/mol)	ΔG (A to B) (kJ/mol)	B at equilibrium (%)
C=C(N)C(O)NCC#N	CC(N)C(=O)NCC#N	-103	-105	>99
CC(N)=C(O)NCC#N	CC(N)C(=O)NCC#N	-99	-99	>99
CC(=N)C(O)NCC#N	CC(N)C(=O)NCC#N	-78	-80	>99
CC(N)C(O)=NCC#N	CC(N)C(=O)NCC#N	-48	-50	>99